**Geometry and vibrations (calculated, gas phase, Å, at the energy minimum)**

CC(C)[C@@H]1C[C@H](Br)C(=O)O1, C7H11BrO2:

21
CC(C)[C@@H]1C[C@H](Br)C(=O)O1
C 0.145 0.134 -0.367
H -2.053 -1.246 0.597
C -0.944 2.036 0.836
H -2.819 0.138 1.370
C 2.443 -0.041 -0.571
H 0.016 2.528 0.976
H 1.788 -1.248 -2.199
C -2.135 -0.160 0.577
C 1.834 -1.327 -1.115
C -0.785 0.523 0.763
H 0.517 -1.799 0.512
H -0.248 0.522 -1.313
O 3.592 0.272 -0.513
H -0.274 -1.901 -1.072
H -0.326 0.167 1.690
H -1.597 2.311 1.663
C 0.458 -1.356 -0.483
Br 2.928 -2.863 -0.737
O 1.435 0.759 -0.156
H -1.392 2.416 -0.084
H -2.584 0.132 -0.374

Vibrational wavenumbers, cm⁻¹: 54, 74, 106, 160, 195, 224, 230, 256, 325, 369, 403, 429, 476, 567, 646, 706, 767, 840, 896, 936, 944, 971, 979, 1034, 1068, 1086, 1152, 1160, 1192, 1205, 1220, 1230, 1305, 1311, 1335, 1356, 1371, 1409, 1421, 1428, 1496, 1496, 1502, 1514, 1522, 1860, 3015, 3032, 3033, 3040, 3065, 3098, 3105, 3110, 3123, 3139, 3144
Zero-point energy: 455.4 kJ/mol
Entropy at 298.15 K (vibrations below 60 cm^-1 counted as 60): 430.5 J/(mol K)
Rotational constants (GHz): 1.980, 0.472, 0.396

CC[C@@H]1CNC1=O, C5H9NO:

16
CC[C@@H]1CNC1=O
O 0.400 -1.828 -1.476
H 1.564 -2.540 1.026
H 1.060 -0.044 2.031
H -0.371 1.881 0.574
H -0.306 0.674 -2.242
H -1.725 1.380 -1.474
H -0.330 -1.091 2.439
C -0.636 1.417 -1.518
C 0.322 -1.415 -0.348
H -1.475 -0.387 0.385
C -0.395 -0.246 0.358
C -0.031 1.136 -0.149
C 0.321 -0.743 1.640
H 1.057 1.220 -0.198
H -0.349 2.404 -1.877
N 0.893 -1.817 0.828

Vibrational wavenumbers, cm⁻¹: 79, 117, 173, 223, 265, 372, 451, 495, 702, 758, 777, 844, 908, 980, 991, 1023, 1097, 1117, 1160, 1191, 1198, 1220, 1289, 1296, 1343, 1388, 1405, 1422, 1498, 1507, 1519, 1533, 1845, 3027, 3041, 3058, 3064, 3087, 3114, 3116, 3133, 3628
Zero-point energy: 361.6 kJ/mol
Entropy at 298.15 K (vibrations below 60 cm^-1 counted as 60): 353.8 J/(mol K)
Rotational constants (GHz): 4.148, 2.314, 1.605